# Calculated conformers (gas phase, atoms numbered as in the SMILES, hydrogens last, from a machine-learned potential, ±0.1 kcal/mol)

## C(#C[C@@H]1CCCC[C@H]2c3ccccc3C[C@H]2C1)c1ncon1

| conformer | shape | relative energy (kcal/mol) |
| --- | --- | --- |
| 1 | differs in other angles | 0.00 |
| 2 | differs in other angles | 0.01 |
| 3 | differs in other angles | 0.78 |
| 4 | differs in other angles | 1.87 |
| 5 | differs in other angles | 2.09 |

## C(#C[C@@H]1CCCCN1)[C@@H]1CCOC1

| conformer | shape | relative energy (kcal/mol) |
| --- | --- | --- |
| 1 | C2 on C3 axial | 0.00 |
| 2 | C2 on C3 equatorial | 0.86 |
| 3 | C2 on C3 equatorial | 1.84 |
| 4 | differs in other angles | 6.91 |
| 5 | differs in other angles | 7.35 |

## C(#C[C@@H]1CCCN1)c1ccncc1

| conformer | shape | relative energy (kcal/mol) |
| --- | --- | --- |
| 1 | differs in other angles | 0.00 |
| 2 | differs in other angles | 0.12 |
| 3 | differs in other angles | 1.19 |
| 4 | differs in other angles | 1.57 |